**Proton affinities, computed (gas phase, 298.15 K, ±2 kJ/mol)**

**CC(=O)NC1CCN(C)C1**

ion formed: atom | proton affinity (kJ/mol)
- CC(=O)NC1CC[NH+](C)C1: N | 1012

**CC(=O)NC1CCN(C=O)C1**

- CC(=O)NC1CCN(C=[OH+])C1: O | 922
- CC(=[OH+])NC1CCN(C=O)C1: O | 902

**CC(=O)NC1CCN(CN)C1**

- CC(=O)NC1CC[NH+](CN)C1: N | 1022
- CC(=O)NC1CCN(C[NH3+])C1: N | 990

**CC(=O)NC1CCN(CO)C1**

- CC(=O)NC1CC[NH+](CO)C1: N | 994
- CC(=[OH+])NC1CCN(CO)C1: O | 930

**CC(=O)NC1CCN(Cc2ccccc2)C1**

- CC(=O)NC1CC[NH+](Cc2ccccc2)C1: N | 1024

**CC(=O)NC1CCN(Cl)C1**

- CC(=O)NC1CC[NH+](Cl)C1: N | 952
- CC(=[OH+])NC1CCN(Cl)C1: O | 903

**CC(=O)NC1CCN(N)C1**

- CC(=O)NC1CC[NH+](N)C1: N | 993
- CC(=O)NC1CCN([NH3+])C1: N | 975

**CC(=O)NC1CCN(O)C1**

- CC(=O)NC1CC[NH+](O)C1: N | 964

**CC(=O)NC1CCN(OC(C)=O)C1**

- CC(=O)NC1CC[NH+](OC(C)=O)C1: N | 976
- CC(=O)ON1CCC(NC(C)=[OH+])C1: O | 964
- CC(=O)NC1CCN(OC(C)=[OH+])C1: O | 883

**CC(=O)NC1CCN([N+](=O)[O-])C1**

- CC(=O)NC1CC[NH+]([N+](=O)[O-])C1: N | 881
- CC(=[OH+])NC1CCN([N+](=O)[O-])C1: O | 879

**CC(=O)NC1CCN(c2ccccc2)C1**

- CC(=O)NC1CC[NH+](c2ccccc2)C1: N | 994

**CC(=O)NN1CCC(Br)C1**

- CC(=[OH+])NN1CCC(Br)C1: O | 931
- CC(=O)N[NH+]1CCC(Br)C1: N | 930